# Geometry, calculated (isolated molecules, Å, at the energy minimum)

23
C6H14O3
H -0.049 1.360 -0.855
H 2.881 -2.155 0.151
C 0.550 -0.861 0.876
H 3.966 -0.771 0.298
H -0.422 0.942 1.516
H 2.021 0.683 0.910
H 0.654 -1.163 1.926
C -2.491 1.862 -1.762
H -1.747 2.540 -2.188
O -1.757 -0.614 1.243
H 1.784 -0.061 -0.668
H -0.618 -2.284 0.332
H -2.523 -0.099 0.968
O -2.083 1.398 -0.494
C -0.614 0.118 0.820
H -3.426 2.396 -1.628
O 0.268 -2.002 0.083
C 3.035 -1.205 0.657
C 1.861 -0.270 0.401
H -2.643 1.028 -2.453
H 3.145 -1.403 1.723
C -0.861 0.687 -0.562
H -0.932 -0.124 -1.294

Structure: CC[C@H](O)[C@H](O)COC

23
C6H14O3
H 0.966 -0.708 0.839
C 1.508 2.972 -0.903
C -0.492 -3.005 0.587
H 1.086 3.360 -1.833
H 0.057 1.335 1.386
H 1.596 3.779 -0.182
H -1.931 0.891 0.189
H 2.501 2.561 -1.109
C -0.499 -0.097 -0.611
H -0.808 -2.988 -0.455
H 1.445 0.394 -1.388
C -0.112 -0.502 0.815
C 0.482 0.891 -1.216
H 0.091 1.241 -2.176
H -0.484 -0.979 -1.255
H -0.971 -3.863 1.056
O -0.426 0.563 1.705
O 0.663 1.991 -0.342
H -0.641 -1.816 2.378
H 0.585 -3.174 0.610
C -0.863 -1.721 1.315
H -1.932 -1.527 1.226
O -1.819 0.404 -0.635

Structure: CC[C@H](O)[C@@H](O)COC

33
C12H18O3
H -1.748 -0.038 0.645
H -0.440 -3.264 -0.975
C 0.100 1.919 0.475
C -3.176 -1.618 -1.105
H -1.658 -2.070 -2.543
C 0.301 0.554 0.715
H 1.719 -0.888 1.412
C 4.525 3.016 1.881
H -3.272 -1.589 -0.019
H -1.016 0.072 -1.685
C -0.770 -0.450 0.391
H 5.113 3.923 1.957
H 1.183 -0.711 -1.144
H 4.452 2.545 2.863
C 1.096 2.847 0.717
O 3.253 3.414 1.409
C -0.762 -0.817 -1.093
C -1.736 -1.929 -1.457
H -3.900 -3.641 -1.307
H 3.507 0.731 1.838
H -4.074 -2.671 -2.768
C 2.561 1.081 1.453
O 0.514 -1.308 -1.491
C 2.338 2.430 1.205
H -3.421 -0.622 -1.483
C -4.139 -2.647 -1.680
H 0.938 3.901 0.540
H -5.168 -2.417 -1.410
H -0.630 -1.361 0.973
H -0.857 2.257 0.097
H 5.006 2.327 1.184
O -1.377 -3.134 -0.800
C 1.540 0.159 1.206

Structure: CC[C@H](O)[C@H](O)Cc1ccc(OC)cc1

26
C9H14O3
C 2.831 -0.318 -1.353
O 2.564 -1.081 0.724
H -2.465 -0.678 0.765
O -1.628 0.922 1.760
H 4.265 -2.254 0.894
C 3.723 -1.607 0.230
C 0.744 0.388 0.049
H 4.776 -1.423 -1.656
H 0.762 -1.629 1.503
H -3.946 2.132 -1.146
C -1.728 0.117 0.597
C 2.028 -0.291 -0.261
H -0.528 -1.249 -0.533
H 2.660 0.212 -2.272
H -2.136 0.428 -1.473
C -3.628 1.487 -0.328
C -0.401 -0.583 0.329
O -0.159 -1.351 1.502
H -1.531 1.850 -0.628
H -4.323 0.649 -0.270
C 3.937 -1.173 -1.032
H 0.855 1.049 0.910
H -3.700 2.050 0.600
C -2.204 0.995 -0.541
H 0.491 1.005 -0.813
H -1.260 0.355 2.444

Structure: CC[C@H](O)[C@H](O)Cc1ccco1

20
C5H9F3O3
F -2.079 -2.925 -0.534
C 0.272 0.736 0.482
C -2.124 -1.612 -0.684
H 0.597 -0.662 1.786
O -2.037 0.875 1.114
C 1.264 0.210 -0.536
H 0.923 0.498 -1.533
O -1.215 -1.065 0.134
H -1.483 0.763 -0.807
H -1.598 0.759 1.966
H 1.250 -0.882 -0.509
F -3.365 -1.199 -0.441
O 0.554 0.299 1.806
H 3.022 0.445 0.702
F -1.872 -1.332 -1.971
C -1.174 0.384 0.164
H 3.368 0.334 -1.024
H 2.700 1.819 -0.351
H 0.324 1.825 0.524
C 2.672 0.731 -0.288

Structure: CC[C@H](O)[C@H](O)OC(F)(F)F

24
C6H15O2P
H 0.216 0.523 -3.396
H -0.565 2.815 -1.215
P 0.681 0.711 -1.042
H -1.551 -2.564 0.137
H -1.282 -0.967 1.736
H 0.991 2.877 -2.075
H 2.321 -1.466 2.608
H 0.471 -2.655 1.548
H 1.831 0.064 1.900
H 0.957 3.018 -0.319
H -0.439 -0.866 -2.516
C 1.461 -0.888 2.277
H -2.294 0.249 -0.396
C -0.319 0.214 -2.497
C 0.687 -1.641 1.202
C -0.540 0.452 0.355
H -0.149 1.062 1.173
C 0.486 2.532 -1.173
H -1.300 0.691 -2.495
O -1.305 -1.700 -0.197
O -1.844 0.946 0.092
H 1.287 -1.731 0.297
H 0.835 -0.689 3.148
C -0.637 -0.985 0.849

Structure: CC[C@H](O)[C@H](O)P(C)C